Computed conformers (gas phase, atoms numbered as in the SMILES, hydrogens last, from a machine-learned potential, ±0.004 eV)

O=C(N[C@@H]1CC[C@@H]2CC[C@H]21)[C@@H]1C[C@H]2CCCO[C@H]2C1

conformer: shape | ΔE (eV)
1: O1-C2-N3-C4 1°; C2-N3-C4-C5 -171°; O1-C2-C11-C12 54°; C12 on C13 axial; C19 on C18 equatorial | 0.000
2: O1-C2-N3-C4 2°; C2-N3-C4-C5 -149°; O1-C2-C11-C12 76°; C12 on C13 axial; C19 on C18 equatorial | 0.009
3: O1-C2-N3-C4 -4°; C2-N3-C4-C5 58°; O1-C2-C11-C12 67°; C12 on C13 axial; C19 on C18 equatorial | 0.024
4: O1-C2-N3-C4 1°; C2-N3-C4-C5 58°; O1-C2-C11-C12 52°; C12 on C13 axial; C19 on C18 equatorial | 0.024
5: O1-C2-N3-C4 -177°; C2-N3-C4-C5 -170°; O1-C2-C11-C12 79°; C12 on C13 axial; C19 on C18 equatorial | 0.086

O=C(N[C@@H]1CC[C@@H]2CC[C@@H]3CCO[C@@H]3[C@H]2CC1)c1nn[nH]n1

1: O1-C2-N3-C4 2°; C2-N3-C4-C5 -154°; O1-C2-C18-N19 -178° | 0.000
2: O1-C2-N3-C4 -1°; C2-N3-C4-C5 -77°; O1-C2-C18-N19 -1° | 0.005
3: O1-C2-N3-C4 -2°; C2-N3-C4-C5 63°; O1-C2-C18-N19 179° | 0.021
4: O1-C2-N3-C4 -2°; C2-N3-C4-C5 -81°; O1-C2-C18-N19 179° | 0.021
5: O1-C2-N3-C4 3°; C2-N3-C4-C5 -136°; O1-C2-C18-N19 4° | 0.051

O=C(N[C@@H]1CC[C@@H]2CC[C@@H]3CCO[C@H]3[C@@H]2CC1)c1nn[nH]n1

1: O1-C2-N3-C4 1°; C2-N3-C4-C5 -159°; O1-C2-C18-N19 -178°; C6 on C7 axial; C11 on C10 equatorial; O13 on C14 equatorial; C16 on C15 equatorial | 0.000
2: O1-C2-N3-C4 2°; C2-N3-C4-C5 -161°; O1-C2-C18-N19 -178°; C6 on C7 axial; C11 on C10 equatorial; O13 on C14 equatorial; C16 on C15 equatorial | 0.000
3: O1-C2-N3-C4 2°; C2-N3-C4-C5 -153°; O1-C2-C18-N19 -177° | 0.018
4: O1-C2-N3-C4 -2°; C2-N3-C4-C5 -80°; O1-C2-C18-N19 177° | 0.023
5: O1-C2-N3-C4 1°; C2-N3-C4-C5 65°; O1-C2-C18-N19 179°; C6 on C7 axial; C11 on C10 equatorial; O13 on C14 equatorial; C16 on C15 equatorial | 0.031

O=C(N[C@@H]1CC[C@@H]2CC[C@H]3CCO[C@@H]3[C@H]2CC1)c1nn[nH]n1

1: O1-C2-N3-C4 0°; C2-N3-C4-C5 -78°; O1-C2-C18-N19 178°; C6 on C7 equatorial; C11 on C10 equatorial; O13 on C14 equatorial; C16 on C15 equatorial | 0.000
2: O1-C2-N3-C4 1°; C2-N3-C4-C5 -155°; O1-C2-C18-N19 -179°; C6 on C7 equatorial; C11 on C10 equatorial; O13 on C14 equatorial; C16 on C15 equatorial | 0.031
3: O1-C2-N3-C4 4°; C2-N3-C4-C5 -152°; O1-C2-C18-N19 -177°; C6 on C7 equatorial; C11 on C10 equatorial; O13 on C14 equatorial; C16 on C15 equatorial | 0.038
4: O1-C2-N3-C4 -2°; C2-N3-C4-C5 -83°; O1-C2-C18-N19 178°; C6 on C7 equatorial; C11 on C10 equatorial; O13 on C14 equatorial; C16 on C15 equatorial | 0.057
5: O1-C2-N3-C4 3°; C2-N3-C4-C5 -153°; O1-C2-C18-N19 -177°; C6 on C7 equatorial; C11 on C10 equatorial; O13 on C14 equatorial; C16 on C15 equatorial | 0.071

O=C(N[C@@H]1CC[C@@H]2CC[C@H]3CCO[C@H]3[C@H]2CC1)c1nn[nH]n1

1: O1-C2-N3-C4 -2°; C2-N3-C4-C5 -78°; O1-C2-C18-N19 177°; C6 on C7 equatorial; C11 on C10 equatorial; O13 on C14 axial; C16 on C15 equatorial | 0.000
2: O1-C2-N3-C4 3°; C2-N3-C4-C5 -152°; O1-C2-C18-N19 -177°; C6 on C7 equatorial; C11 on C10 equatorial; O13 on C14 axial; C16 on C15 equatorial | 0.027
3: O1-C2-N3-C4 -1°; C2-N3-C4-C5 -75°; O1-C2-C18-N19 3°; C6 on C7 equatorial; C11 on C10 equatorial; O13 on C14 axial; C16 on C15 equatorial | 0.078
4: O1-C2-N3-C4 -1°; C2-N3-C4-C5 61°; O1-C2-C18-N19 179°; C6 on C7 equatorial; C11 on C10 equatorial; O13 on C14 axial; C16 on C15 equatorial | 0.085
5: O1-C2-N3-C4 -2°; C2-N3-C4-C5 -78°; O1-C2-C18-N19 -3°; C6 on C7 equatorial; C11 on C10 equatorial; O13 on C14 axial; C16 on C15 equatorial | 0.105

O=C(N[C@@H]1CC[C@@H]2CCC[C@H]21)c1ccccc1

1: O1-C2-N3-C4 3°; C2-N3-C4-C5 -163°; O1-C2-C12-C13 156° | 0.000
2: O1-C2-N3-C4 -1°; C2-N3-C4-C5 -158°; O1-C2-C12-C13 -155° | 0.007
3: O1-C2-N3-C4 -5°; C2-N3-C4-C5 -73°; O1-C2-C12-C13 -160° | 0.009
4: O1-C2-N3-C4 3°; C2-N3-C4-C5 -76°; O1-C2-C12-C13 -24° | 0.013
5: O1-C2-N3-C4 -3°; C2-N3-C4-C5 60°; O1-C2-C12-C13 24° | 0.037